Geometry and vibrations (calculated, gas phase, Å, at the energy minimum)

C[Si](C)(C)COC(=O)OC[C@@H]1CO1, C8H16O4Si:

29
C[Si](C)(C)COC(=O)OC[C@@H]1CO1 C8H16O4Si
H -3.075 0.665 0.461
H -1.774 1.826 0.168
H -1.155 2.378 3.106
O -0.013 1.473 -1.292
H -1.620 -2.196 1.509
H 4.311 -0.539 -2.846
H -1.103 1.060 4.275
H 1.236 -0.203 2.558
H 3.242 -1.020 -4.260
H 0.753 0.873 -3.525
C -1.540 1.383 3.329
O 2.598 -1.701 -2.355
Si -1.126 0.178 1.965
C 2.149 -0.349 -2.468
C 3.326 -0.811 -3.201
C 0.712 0.114 1.655
H -2.618 1.464 3.474
O -0.265 -0.503 -2.359
C 0.854 -0.157 -3.188
H -2.836 -1.507 2.586
C -1.770 -1.527 2.358
H 0.954 -0.602 0.868
H 2.291 0.247 -1.575
H -1.252 -1.955 3.217
H 0.795 -0.842 -4.030
H 1.098 1.088 1.356
C -0.576 0.417 -1.442
O -1.602 -0.040 -0.739
C -1.994 0.784 0.393

Frequencies (harmonic, cm-1): 24, 28, 45, 67, 92, 98, 146, 151, 157, 164, 186, 194, 210, 221, 241, 279, 302, 336, 420, 468, 591, 611, 660, 682, 691, 705, 710, 724, 782, 797, 806, 823, 869, 874, 880, 888, 942, 947, 1000, 1012, 1107, 1148, 1164, 1170, 1191, 1277, 1285, 1290, 1291, 1297, 1304, 1323, 1343, 1388, 1455, 1457, 1461, 1462, 1469, 1471, 1472, 1478, 1480, 1536, 1787, 3027, 3028, 3028, 3062, 3080, 3105, 3110, 3112, 3113, 3114, 3115, 3121, 3123, 3147, 3167, 3209
Zero-point energy: 148.1 kcal/mol
Entropy at 298.15 K (vibrations below 60 cm^-1 counted as 60): 546.0 J/(mol K)
Rotational constants (GHz): 1.308, 0.334, 0.311

CS(=O)(=O)[C@@H](Br)Cc1ccc(F)cc1, C9H10BrFO2S:

24
CS(=O)(=O)[C@@H](Br)Cc1ccc(F)cc1 C9H10BrFO2S
C -2.017 -0.473 2.573
O 1.452 -0.091 -3.302
C -1.217 0.177 0.379
H 1.348 -0.716 0.157
H 3.828 0.331 -1.913
H -2.795 2.766 1.937
H 3.784 -1.159 -0.909
C -2.514 0.807 2.739
C -1.369 -0.779 1.383
H 4.000 -1.279 -2.676
H -0.984 -1.780 1.232
C 3.539 -0.713 -1.869
H -0.739 -1.188 -1.197
C -2.387 1.781 1.766
F -3.147 1.113 3.883
S 1.805 -0.863 -2.151
Br 1.670 1.672 -0.411
C 1.028 -0.130 -0.702
H -2.147 -1.205 3.356
H -1.624 2.204 -0.189
O 1.462 -2.256 -2.082
H -0.756 0.501 -1.699
C -0.485 -0.172 -0.887
C -1.733 1.454 0.583

Frequencies (harmonic, cm-1): 26, 44, 48, 65, 135, 141, 182, 190, 223, 270, 303, 332, 348, 418, 422, 427, 470, 505, 527, 550, 639, 648, 723, 730, 793, 805, 831, 849, 870, 936, 961, 974, 977, 984, 1035, 1050, 1112, 1157, 1177, 1180, 1204, 1236, 1267, 1281, 1321, 1341, 1353, 1368, 1383, 1451, 1457, 1463, 1487, 1554, 1645, 1660, 3054, 3065, 3108, 3121, 3166, 3173, 3189, 3191, 3216, 3217
Zero-point energy: 111.5 kcal/mol
Entropy at 298.15 K (vibrations below 60 cm^-1 counted as 60): 501.3 J/(mol K)
Rotational constants (GHz): 0.956, 0.245, 0.214

CO[C@@H]1C[C@@H](C(C)(C)C)C[C@@H](C(=O)[C@@H]2CCCS2)C[C@@H]1S(N)(=O)=O, C17H31NO4S2:

55
CO[C@@H]1C[C@@H](C(C)(C)C)C[C@@H](C(=O)[C@@H]2CCCS2)C[C@@H]1S(N)(=O)=O C17H31NO4S2
H 5.149 -1.066 1.735
S -2.768 3.093 0.239
H -0.303 2.287 1.252
H -0.853 -3.138 -3.629
H -1.703 -4.550 -1.731
C 0.559 0.635 0.154
N -2.071 4.282 -0.665
O -4.077 2.862 -0.292
H 6.066 1.338 1.017
H 0.440 0.094 1.092
C -0.318 1.901 0.233
H 0.087 2.670 -0.428
C -1.769 1.666 -0.176
C -2.745 -0.600 2.509
H -2.317 -0.602 3.507
C 5.038 0.980 0.969
H 0.623 -4.252 -1.926
H -2.847 -3.237 -1.494
C -2.425 0.407 0.403
C -2.235 -0.815 -0.501
H -0.012 -1.621 -3.325
H 4.861 0.569 -0.023
H 1.445 -2.745 -1.552
H -3.762 -0.199 2.554
C 0.214 -0.309 -1.001
H 4.286 2.611 2.162
H -3.505 0.588 0.462
H 5.225 0.190 2.983
H -2.714 4.624 -1.366
C 4.783 -0.085 2.027
C 1.993 1.120 0.066
H 0.673 -3.667 -0.261
H -2.784 -1.627 2.137
H -1.856 1.623 -1.263
S 2.972 -0.177 2.225
H 1.991 2.010 2.017
O -1.918 0.219 1.710
O -2.576 3.426 1.615
C -0.745 -2.625 -1.534
C 2.671 1.434 1.389
C -1.868 -3.612 -1.200
H -0.129 0.258 -1.869
C 0.580 -3.357 -1.303
H 4.010 2.819 0.423
C 4.034 2.095 1.235
H -2.612 -0.541 -1.491
H -1.774 -1.696 -3.219
C -0.816 -1.378 -0.606
H -2.902 -1.592 -0.129
O 2.562 1.270 -0.994
H 1.136 -0.792 -1.316
C -0.852 -2.240 -3.010
H -0.539 -1.734 0.393
H -1.891 -3.833 -0.131
H -1.717 5.021 -0.075

Frequencies (harmonic, cm-1): 11, 26, 32, 38, 45, 49, 57, 87, 96, 109, 114, 134, 164, 173, 184, 200, 205, 212, 224, 237, 250, 266, 268, 275, 294, 319, 321, 329, 345, 357, 370, 394, 409, 433, 446, 460, 474, 493, 507, 514, 545, 558, 628, 638, 646, 663, 695, 699, 762, 792, 810, 827, 849, 872, 888, 897, 908, 912, 916, 937, 945, 950, 951, 959, 985, 993, 1029, 1035, 1038, 1048, 1056, 1063, 1085, 1088, 1093, 1135, 1144, 1147, 1152, 1174, 1179, 1181, 1186, 1190, 1200, 1215, 1231, 1252, 1264, 1268, 1273, 1275, 1292, 1297, 1305, 1324, 1338, 1344, 1349, 1363, 1367, 1375, 1379, 1390, 1402, 1405, 1406, 1411, 1423, 1428, 1433, 1477, 1478, 1487, 1488, 1491, 1492, 1494, 1499, 1504, 1506, 1510, 1514, 1517, 1520, 1528, 1593, 1761, 2998, 3001, 3004, 3023, 3028, 3031, 3035, 3043, 3047, 3053, 3062, 3064, 3067, 3076, 3077, 3078, 3094, 3095, 3099, 3102, 3106, 3109, 3112, 3112, 3114, 3120, 3124, 3133, 3143, 3536, 3648
Zero-point energy: 299.3 kcal/mol
Entropy at 298.15 K (vibrations below 60 cm^-1 counted as 60): 729.9 J/(mol K)
Rotational constants (GHz): 0.225, 0.155, 0.113

CO[C@@H]1C[C@@H](C(C)(C)C)C[C@@H](C(=O)[C@@H]2CCCS2)C[C@H]1S(N)(=O)=O, C17H31NO4S2:

55
CO[C@@H]1C[C@@H](C(C)(C)C)C[C@@H](C(=O)[C@@H]2CCCS2)C[C@H]1S(N)(=O)=O C17H31NO4S2
C 5.040 -1.764 0.239
H 0.522 -0.937 -0.768
H 1.271 3.489 0.038
H 5.299 -2.636 -1.732
H -1.915 -3.267 3.384
O -1.885 -0.841 -1.719
H 0.488 1.261 1.337
H 6.024 -2.137 0.525
H -3.739 -0.482 -2.564
C -0.828 3.040 -0.381
H -1.223 4.640 1.014
H -0.560 3.199 1.777
C -1.241 3.550 1.001
C -0.756 1.485 -0.429
H 1.371 1.365 -0.167
C -1.666 -1.681 0.467
C -2.690 -0.194 -2.682
C 0.529 3.651 -0.742
N -2.093 -3.482 2.414
H -2.902 1.453 -0.262
H -2.846 3.185 -1.236
C 0.635 -0.575 0.258
H 5.353 -0.865 -1.730
C 4.889 -1.737 -1.275
H 0.075 -2.239 1.545
H -2.336 -0.514 -3.658
H -2.250 3.233 1.265
H -0.566 -0.687 2.040
H 4.920 -0.761 0.645
H -1.517 -2.541 -0.187
S 3.097 -1.681 -1.609
C -2.059 0.849 0.073
C 0.478 0.943 0.292
H -1.538 3.235 -2.424
H 0.422 4.728 -0.877
H 4.108 -3.693 0.490
H -2.605 -4.345 2.296
H 1.889 -2.977 0.019
C -0.366 -1.313 1.169
O -3.975 -2.808 0.948
H -2.614 0.894 -2.614
H -2.104 0.862 1.164
H 3.827 -2.588 1.849
C 3.920 -2.654 0.766
H -0.643 1.222 -1.485
O -3.069 -1.196 2.617
H -1.870 4.634 -1.403
H 0.914 3.231 -1.673
O 2.575 -0.363 1.645
C -2.324 -0.589 -0.392
C 2.013 -0.966 0.756
C 2.635 -2.186 0.098
H -3.407 -0.755 -0.364
C -1.834 3.544 -1.420
S -2.872 -2.242 1.660

Frequencies (harmonic, cm-1): 14, 26, 36, 48, 50, 62, 86, 95, 99, 115, 123, 138, 158, 186, 207, 211, 213, 220, 231, 247, 255, 266, 274, 289, 291, 297, 316, 329, 345, 358, 380, 393, 412, 432, 443, 459, 479, 493, 501, 513, 547, 551, 584, 642, 651, 659, 698, 709, 783, 787, 806, 820, 854, 864, 883, 902, 910, 917, 918, 933, 946, 951, 959, 972, 989, 991, 1020, 1029, 1040, 1049, 1059, 1062, 1088, 1095, 1109, 1129, 1133, 1144, 1146, 1156, 1168, 1181, 1186, 1200, 1202, 1214, 1231, 1248, 1259, 1261, 1273, 1275, 1291, 1302, 1305, 1328, 1338, 1344, 1348, 1353, 1365, 1373, 1386, 1393, 1402, 1403, 1406, 1412, 1420, 1431, 1438, 1477, 1479, 1485, 1489, 1491, 1492, 1494, 1499, 1504, 1506, 1513, 1516, 1519, 1523, 1529, 1592, 1762, 3002, 3005, 3021, 3023, 3026, 3032, 3040, 3043, 3051, 3052, 3055, 3063, 3068, 3068, 3072, 3075, 3093, 3093, 3096, 3098, 3101, 3104, 3112, 3112, 3114, 3117, 3119, 3134, 3141, 3535, 3648
Zero-point energy: 299.5 kcal/mol
Entropy at 298.15 K (vibrations below 60 cm^-1 counted as 60): 721.9 J/(mol K)
Rotational constants (GHz): 0.225, 0.153, 0.113

CO[C@@H]1C[C@@H](C(C)(C)C)C[C@@H](C(=O)[C@H]2CCCS2)C[C@H]1S(N)(=O)=O, C17H31NO4S2:

55
CO[C@@H]1C[C@@H](C(C)(C)C)C[C@@H](C(=O)[C@H]2CCCS2)C[C@H]1S(N)(=O)=O C17H31NO4S2
C -0.962 -1.028 0.951
H 0.486 2.226 -4.404
H 2.508 0.275 -3.598
C 0.376 1.928 -3.361
H 2.760 -2.718 1.500
H -1.525 0.555 -1.178
H -0.976 0.247 -4.941
O 2.218 -1.553 -0.145
H 0.828 -2.041 -2.473
H -2.446 -3.568 2.431
H -0.242 2.379 5.329
H -0.294 1.787 -0.966
O -1.591 -3.924 0.093
H -0.671 4.697 2.345
O 0.419 -4.661 1.367
C -0.392 0.355 0.627
C 0.367 0.400 -3.257
H -1.801 0.199 -3.386
C 3.134 -2.395 0.525
H 0.772 -2.004 1.755
C -1.162 1.427 1.373
H -2.145 3.860 1.823
H 1.492 0.219 -1.452
C 0.100 -2.116 0.902
C 0.478 -0.044 -1.769
C -0.365 2.645 1.807
S 0.749 2.089 3.161
H 1.533 0.241 -5.069
H -1.776 -1.262 0.264
H -1.955 4.207 4.397
H -0.917 -1.217 -3.964
H 3.347 -3.287 -0.070
O -2.350 1.328 1.592
H 0.260 2.986 0.982
C 0.968 -2.183 -0.379
S -0.637 -3.721 1.141
N -1.445 -3.566 2.565
C -0.907 -0.128 -3.918
H -0.547 2.372 -2.990
H 1.159 -3.238 -0.600
H -1.136 -4.265 3.226
C -1.495 3.386 3.846
H 0.658 0.408 0.931
H 1.646 -1.192 -4.062
H -2.168 2.530 3.877
C 0.338 -1.565 -1.626
H -1.392 -1.013 1.951
H -0.710 -1.869 -1.669
H 1.212 2.354 -2.802
C -0.149 3.013 4.451
H 4.046 -1.822 0.665
H 0.429 3.898 4.711
C -1.223 3.757 2.393
C -0.490 0.718 -0.864
C 1.584 -0.106 -4.036

Frequencies (harmonic, cm-1): 17, 20, 33, 49, 52, 56, 85, 90, 101, 111, 121, 125, 158, 181, 189, 200, 207, 213, 225, 231, 253, 261, 271, 282, 307, 310, 329, 337, 358, 376, 389, 402, 409, 420, 436, 452, 486, 489, 497, 510, 524, 542, 581, 635, 650, 661, 697, 710, 784, 790, 812, 819, 855, 863, 883, 900, 910, 921, 924, 930, 947, 950, 959, 974, 986, 992, 1024, 1034, 1039, 1048, 1059, 1066, 1086, 1094, 1106, 1126, 1131, 1143, 1145, 1162, 1172, 1180, 1188, 1195, 1203, 1209, 1231, 1246, 1253, 1261, 1273, 1275, 1289, 1299, 1315, 1330, 1339, 1344, 1348, 1350, 1363, 1373, 1387, 1398, 1400, 1403, 1405, 1412, 1425, 1432, 1439, 1477, 1483, 1486, 1487, 1491, 1492, 1494, 1501, 1502, 1506, 1514, 1514, 1518, 1519, 1528, 1592, 1760, 3008, 3014, 3021, 3023, 3029, 3032, 3037, 3040, 3052, 3056, 3063, 3063, 3067, 3068, 3073, 3075, 3081, 3095, 3099, 3103, 3105, 3111, 3112, 3113, 3114, 3120, 3122, 3133, 3143, 3536, 3650
Zero-point energy: 299.4 kcal/mol
Entropy at 298.15 K (vibrations below 60 cm^-1 counted as 60): 725.5 J/(mol K)
Rotational constants (GHz): 0.217, 0.158, 0.114

CO[C@@H]1C[C@H](C(C)(C)C)C[C@@H](C(=O)[C@@H]2CCCS2)C[C@@H]1S(N)(=O)=O, C17H31NO4S2:

55
CO[C@@H]1C[C@H](C(C)(C)C)C[C@@H](C(=O)[C@@H]2CCCS2)C[C@@H]1S(N)(=O)=O C17H31NO4S2
H -2.616 -3.761 1.116
C -2.441 3.773 1.664
C -1.198 -0.593 0.994
H 1.885 3.377 -2.578
C 0.275 -0.953 1.252
H 2.115 -0.268 -3.483
S 4.003 -1.690 -0.710
H -2.513 0.838 1.987
H -2.472 -0.845 3.505
H 5.204 -2.441 -2.652
H -1.666 -2.985 -0.156
H -0.317 1.087 -1.023
H -0.905 -3.462 1.365
H 2.171 -2.651 -2.925
C 1.354 -0.141 0.523
H 3.883 -0.176 -3.402
O -1.199 3.180 1.348
H 3.355 -2.439 -4.222
H 2.302 -0.333 1.035
C -2.176 -1.684 1.512
H 3.321 0.562 -1.226
H 4.144 -3.707 -2.007
O 0.632 -1.057 -1.573
H -3.622 -1.307 -0.061
H 1.119 1.767 1.537
O -1.077 3.713 -1.715
C -1.499 0.793 1.594
O 1.018 4.229 -0.464
C -3.591 -1.354 1.029
H -1.178 -2.044 3.414
C 1.541 -0.595 -0.914
C -2.167 -1.781 3.037
H 0.452 -1.996 0.995
S 0.186 3.313 -1.173
H -3.958 -0.406 1.419
H -2.225 4.697 2.192
H -0.839 0.976 2.444
H -4.287 -2.130 1.352
H 0.462 -0.856 2.325
N 1.141 2.717 -2.395
H -3.000 4.000 0.753
C 3.117 -2.180 -3.190
C 1.166 1.389 0.516
C 3.001 -0.673 -2.996
C 4.215 -2.649 -2.247
C -1.811 -3.051 0.924
H -2.196 2.035 -0.037
H -3.045 3.128 2.308
C -0.089 1.814 -0.241
H 2.044 1.850 0.064
H -1.356 -0.564 -0.088
H -2.861 -2.556 3.365
H 0.594 2.543 -3.228
C -1.331 1.967 0.631
C 2.933 -0.418 -1.497

Frequencies (harmonic, cm-1): 18, 23, 36, 42, 53, 56, 73, 81, 88, 94, 132, 142, 150, 170, 195, 198, 200, 216, 230, 246, 256, 262, 275, 280, 300, 326, 332, 341, 350, 366, 385, 397, 402, 429, 443, 452, 483, 491, 503, 507, 544, 572, 584, 638, 662, 693, 697, 715, 770, 778, 794, 846, 855, 871, 878, 888, 902, 909, 916, 930, 943, 950, 958, 960, 981, 996, 1034, 1038, 1040, 1049, 1052, 1060, 1082, 1100, 1103, 1117, 1138, 1144, 1154, 1167, 1177, 1187, 1197, 1201, 1210, 1213, 1222, 1239, 1247, 1260, 1271, 1279, 1290, 1296, 1303, 1325, 1337, 1344, 1347, 1359, 1369, 1375, 1380, 1385, 1400, 1403, 1406, 1415, 1420, 1422, 1432, 1477, 1481, 1484, 1485, 1491, 1491, 1492, 1497, 1504, 1505, 1510, 1513, 1516, 1522, 1530, 1594, 1751, 3005, 3017, 3023, 3026, 3028, 3032, 3036, 3040, 3049, 3052, 3062, 3065, 3067, 3068, 3075, 3090, 3097, 3099, 3100, 3103, 3105, 3108, 3109, 3112, 3116, 3119, 3120, 3134, 3144, 3515, 3624
Zero-point energy: 299.4 kcal/mol
Entropy at 298.15 K (vibrations below 60 cm^-1 counted as 60): 727.2 J/(mol K)
Rotational constants (GHz): 0.238, 0.169, 0.114